Relaxed molecules: calculated positions (Å); atoms in the order of the SMILES, hydrogens last

atom x y z
C1 -2.357 -0.813 -1.591
C2 -1.889 0.356 -0.726
C3 -0.399 0.435 -0.611
C4 0.367 1.501 -0.867
C5 1.831 1.256 -0.643
C6 1.907 -0.271 -0.459
C7 0.464 -0.727 -0.172
S8 0.199 -1.180 1.541
C9 0.517 0.301 2.452
O10 -1.191 -1.506 1.700
O11 1.199 -2.144 1.905
H12 -2.113 -1.765 -1.121
H13 -3.437 -0.779 -1.723
H14 -1.893 -0.783 -2.577
H15 -2.324 0.247 0.269
H16 -2.248 1.298 -1.142
H17 -0.028 2.457 -1.186
H18 2.185 1.799 0.239
H19 2.442 1.593 -1.479
H20 2.599 -0.589 0.319
H21 2.232 -0.738 -1.387
H22 0.212 -1.664 -0.674
H23 -0.184 1.071 2.145
H24 0.363 0.033 3.495
H25 1.546 0.611 2.293

SMILES: CCC1=CCC[C@H]1S(C)(=O)=O


atom x y z
O1 -2.639 0.220 0.393
C2 -1.750 -0.795 0.142
O3 -0.420 -0.497 0.631
C4 0.290 0.399 -0.034
S5 -0.223 1.299 -1.303
C6 1.688 0.477 0.502
S7 2.728 -0.792 -0.277
H8 -2.452 0.919 -0.247
H9 -1.648 -1.019 -0.920
H10 -2.049 -1.663 0.715
H11 1.688 0.247 1.566
H12 2.108 1.461 0.330
H13 2.680 -0.255 -1.502

SMILES: OCOC(=S)CS


atom x y z
C1 -2.649 -1.367 2.124
C2 -1.344 -0.748 1.713
O3 -1.106 0.429 1.870
C4 -0.337 -1.707 1.101
C5 0.756 -1.038 0.319
C6 0.629 -0.276 -0.771
C7 1.750 0.408 -1.463
C8 2.168 1.797 -1.031
C9 3.075 0.628 -0.792
S10 -0.920 -0.070 -1.650
C11 -1.235 1.635 -1.174
O12 -1.982 -0.892 -1.013
H13 -3.210 -0.681 2.751
H14 -3.209 -1.579 1.213
H15 -2.485 -2.311 2.644
H16 0.101 -2.265 1.932
H17 -0.888 -2.421 0.490
H18 1.764 -1.165 0.694
H19 1.792 0.230 -2.531
H20 1.661 2.203 -0.167
H21 2.431 2.510 -1.796
H22 3.957 0.532 -1.405
H23 3.193 0.296 0.228
H24 -1.293 1.690 -0.089
H25 -2.184 1.898 -1.634
H26 -0.438 2.263 -1.565

SMILES: CC(=O)C/C=C(/C1CC1)[S@](C)=O


atom x y z
C1 -4.317 0.834 2.142
O2 -3.208 0.037 1.802
C3 -2.967 0.048 0.412
C4 -1.734 -0.789 0.134
C5 -0.509 -0.210 0.788
C6 0.550 0.192 0.132
C7 1.598 0.603 -0.538
N8 2.703 -0.212 -0.830
C9 3.768 0.247 -1.554
C10 4.884 -0.747 -1.756
O11 3.816 1.379 -1.993
H12 -4.442 0.775 3.219
H13 -5.227 0.474 1.653
H14 -4.156 1.877 1.854
H15 -3.832 -0.364 -0.122
H16 -2.814 1.077 0.065
H17 -1.581 -0.855 -0.943
H18 -1.912 -1.796 0.516
H19 -0.540 -0.105 1.868
H20 1.696 1.610 -0.919
H21 2.704 -1.157 -0.493
H22 5.757 -0.401 -1.207
H23 4.629 -1.751 -1.423
H24 5.141 -0.769 -2.811

SMILES: COCCC=C=CNC(C)=O